Calculated reaction thermochemistry (isolated molecules, 298.15 K, ±2 kJ/mol)

| reaction | type | heat of reaction (kJ/mol) |
| --- | --- | --- |
| C=C(Cl)C=CC(F)F + O (water) ⇌ C=C(Cl)CC(O)C(F)F | addition of water to the C=C bond | -38.2 |
| C=C(Cl)C=CC(F)F + Br (hydrogen bromide) ⇌ C=C(Cl)C(Br)CC(F)F | addition of hydrogen bromide to the C=C bond | -61.3 |
| C=C(Cl)C=CC(F)F + Cl (hydrogen chloride) ⇌ C=C(Cl)C(Cl)CC(F)F | addition of hydrogen chloride to the C=C bond | -52.0 |
| C=C(Cl)C=CC(F)F + [H][H] (hydrogen) ⇌ CC(Cl)C=CC(F)F | hydrogenation of the C=C bond | -114.9 |
| C=C(Cl)C=CC1CO1 + O (water) ⇌ C=C(Cl)C=CC(O)CO | opening of the epoxide with water | -90.5 |
| C=C(Cl)C=CC1CO1 + [H][H] (hydrogen) ⇌ C=C(Cl)CCC1CO1 | hydrogenation of the C=C bond | -109.8 |
| C=C(Cl)C=CC1CO1 + C=C (ethylene) ⇌ ClC1=CC(C2CO2)CCC1 | Diels-Alder reaction with ethylene | -170.7 |
| C=C(Cl)C=CC1CO1 + C=CC=C (1,3-butadiene) ⇌ C=C(Cl)C1CC=CCC1C1CO1 | Diels-Alder reaction with 1,3-butadiene | -155.9 |
| C=C(O)C=CCC#N + C (methane) ⇌ C#N (hydrogen cyanide) + C=C(O)C=CCC | exchange of groups with methane | 39.2 |
| C=C(O)C=CCC#N + C=CC=C (1,3-butadiene) ⇌ N#CCC=CC1(O)CC=CCC1 | Diels-Alder reaction with 1,3-butadiene | -145.1 |
| C=C(O)C=CCC#N + BrBr (bromine) ⇌ N#CCC=CC(O)(Br)CBr | addition of bromine to the C=C bond | -95.9 |
| C=C(O)C=CCC#N + Cl (hydrogen chloride) ⇌ C=C(O)C(Cl)CCC#N | addition of hydrogen chloride to the C=C bond | -47.1 |
| C=C(O)C=COC + Br (hydrogen bromide) ⇌ COC=CC(C)(O)Br | addition of hydrogen bromide to the C=C bond | -57.9 |
| C=C(O)C=COC + [H][H] (hydrogen) ⇌ COC=CC(C)O | hydrogenation of the C=C bond | -88.1 |
| C=C(O)C=COC + ClCl (chlorine) ⇌ C=C(O)C=COCCl + Cl (hydrogen chloride) | chlorination of a saturated carbon | -123.2 |
| C=C(O)C=COC + Cl (hydrogen chloride) ⇌ C=C(O)C(Cl)COC | addition of hydrogen chloride to the C=C bond | -30.5 |
| C=C([SiH3])C=CCl + C (methane) ⇌ C=C(C)[SiH3] + C=CCl (vinyl chloride) | exchange of groups with methane | 32.7 |
| C=C([SiH3])C=CCl + Cl (hydrogen chloride) ⇌ [SiH3]C(C=CCl)CCl | addition of hydrogen chloride to the C=C bond | -45.7 |
| C=C([SiH3])C=CCl + BrBr (bromine) ⇌ [SiH3]C(Br)(C=CCl)CBr | addition of bromine to the C=C bond | -94.2 |
| C=C([SiH3])C=CCl + C (methane) ⇌ C=C[SiH3] + CC=CCl | exchange of groups with methane | 29.8 |
| C=CC(=C)Br + Cl (hydrogen chloride) ⇌ C=C(Br)C(C)Cl | addition of hydrogen chloride to the C=C bond | -52.6 |
| C=CC(=C)Br + C=C (ethylene) ⇌ BrC1=CCCCC1 | Diels-Alder reaction with ethylene | -174.8 |
| C=CC(=C)Br + [H][H] (hydrogen) ⇌ C=C(Br)CC | hydrogenation of the C=C bond | -117.6 |
| C=CC(=C)Br + C=CC=C (1,3-butadiene) ⇌ C=CC1(Br)CC=CCC1 | Diels-Alder reaction with 1,3-butadiene | -161.9 |
| C=CC(=C)C(C)(C)C + Cl (hydrogen chloride) ⇌ C=C(C(C)Cl)C(C)(C)C | addition of hydrogen chloride to the C=C bond | -58.2 |
| C=CC(=C)C(C)(C)C + C=CC=C (1,3-butadiene) ⇌ C=C(C1CC=CCC1)C(C)(C)C | Diels-Alder reaction with 1,3-butadiene | -156.1 |
| C=CC(=C)C(C)(C)C + BrBr (bromine) ⇌ C=C(C(Br)CBr)C(C)(C)C | addition of bromine to the C=C bond | -111.8 |
| C=CC(=C)C(C)(C)C + ClCl (chlorine) ⇌ C=CC(=C)C(C)(C)CCl + Cl (hydrogen chloride) | chlorination of a saturated carbon | -119.9 |
| C=CC(=C)C(F)(F)F + O (water) ⇌ C=C(C(C)O)C(F)(F)F | addition of water to the C=C bond | -38.1 |
| C=CC(=C)C(F)(F)F + C (methane) ⇌ C=CC=C (1,3-butadiene) + CC(F)(F)F | exchange of groups with methane | -6.1 |
| C=CC(=C)C(F)(F)F + Cl (hydrogen chloride) ⇌ C=C(CCCl)C(F)(F)F | addition of hydrogen chloride to the C=C bond | -51.9 |
| C=CC(=C)C(F)(F)F + C=CC=C (1,3-butadiene) ⇌ C=C(C1CC=CCC1)C(F)(F)F | Diels-Alder reaction with 1,3-butadiene | -155.7 |
| C=CC(=C)C(F)F + O (water) ⇌ C=CC(C)(O)C(F)F | addition of water to the C=C bond | -51.2 |
| C=CC(=C)C(F)F + C=C (ethylene) ⇌ FC(F)C1=CCCCC1 | Diels-Alder reaction with ethylene | -182.9 |
| C=CC(=C)C(F)F + BrBr (bromine) ⇌ C=CC(Br)(CBr)C(F)F | addition of bromine to the C=C bond | -96.0 |
| C=CC(=C)C(F)F + Br (hydrogen bromide) ⇌ C=CC(C)(Br)C(F)F | addition of hydrogen bromide to the C=C bond | -64.3 |
| C=CC(=C)C(N)=O + BrBr (bromine) ⇌ C=C(C(N)=O)C(Br)CBr | addition of bromine to the C=C bond | -111.5 |
| C=CC(=C)C(N)=O + O (water) ⇌ C=CC(=C)C(=O)O + N (ammonia) | hydrolysis of the C(=O)-N bond | 3.7 |
| C=CC(=C)C(N)=O + C (methane) ⇌ C=CC(=C)C (isoprene) + NC=O (formamide) | exchange of groups with methane | 21.7 |
| C=CC(=C)C(N)=O + O (water) ⇌ C=C(CCO)C(N)=O | addition of water to the C=C bond | -39.5 |
| C=CC(=C)C1CC1 + [H][H] (hydrogen) ⇌ C=C(CC)C1CC1 | hydrogenation of the C=C bond | -111.9 |
| C=CC(=C)C1CC1 + C=C (ethylene) ⇌ C1=C(C2CC2)CCCC1 | Diels-Alder reaction with ethylene | -169.5 |
| C=CC(=C)C1CC1 + O (water) ⇌ C=C(C(C)O)C1CC1 | addition of water to the C=C bond | -35.9 |
| C=CC(=C)C1CC1 + [H][H] (hydrogen) ⇌ C=CC(=C)C(C)C | opening of the three-membered ring with hydrogen | -151.1 |
| C=CC(=C)C1CO1 + C=CC=C (1,3-butadiene) ⇌ C=CC1(C2CO2)CC=CCC1 | Diels-Alder reaction with 1,3-butadiene | -147.0 |
| C=CC(=C)C1CO1 + ClCl (chlorine) ⇌ C=CC(=C)C1(Cl)CO1 + Cl (hydrogen chloride) | chlorination of a saturated carbon | -124.9 |
| C=CC(=C)C1CO1 + O (water) ⇌ C=C(C(C)O)C1CO1 | addition of water to the C=C bond | -37.1 |
| C=CC(=C)C1CO1 + C=CC=C (1,3-butadiene) ⇌ C=C(C1CC=CCC1)C1CO1 | Diels-Alder reaction with 1,3-butadiene | -150.2 |